Geometry, calculated (gas phase, Å, at the energy minimum):

37
C16H13N5O2S
N -0.5779 -3.6041 1.0202
C -3.4578 -0.4129 2.1498
N -2.3006 -0.5958 1.6291
O 1.4044 -3.0860 -0.8348
C 2.9381 -1.3661 -2.4160
N -2.5693 -3.0352 1.8088
O -5.2162 1.0254 2.8771
C -3.4953 2.1654 2.0151
C 4.4258 3.0142 -2.5430
C -4.4996 3.0903 2.4228
H 2.9578 -2.4146 -2.6722
H 3.6879 2.1436 -4.3853
H 4.4107 3.9866 -3.0257
C -5.5138 2.3453 2.9349
S 2.9845 2.9048 -1.4217
H -4.0860 -1.2379 2.4833
C -1.7739 -4.0304 1.5061
H -2.5423 2.3699 1.5623
H 1.1893 -1.1444 1.3657
N 2.1175 0.3713 -0.9830
H 0.0875 -0.3749 0.2735
C 2.1619 -0.9222 -1.3547
C -1.8551 -1.9016 1.4836
H 5.2828 1.5482 -3.9209
C 1.3369 -1.8990 -0.5762
H -4.4753 4.1625 2.3459
C -0.6181 -2.2326 0.9835
H -2.0099 -5.0751 1.6110
H -6.4680 2.5945 3.3602
N 3.6735 -0.5245 -3.1641
C 4.3131 1.8561 -3.5366
C 2.8662 1.1817 -1.7022
C 0.4907 -1.3481 0.5446
C 3.6300 0.7440 -2.8046
H 0.1490 -4.1519 0.5934
C -3.9770 0.9241 2.3116
H 5.3285 2.9292 -1.9414
SMILES: O=C(Cc1[nH]cnc1/N=C/c1ccco1)c1cnc2c(n1)SCC2

37
C16H13N5O2S
N 0.0448 -0.1266 1.8118
C -1.2253 -0.3983 1.4609
C 1.6712 -3.2931 0.8682
C 0.3385 -1.1178 -2.5152
H -0.7519 2.1262 2.2704
N -2.6220 2.8692 -0.4493
C -2.2394 0.6844 1.6555
C 0.5369 -2.3246 0.9929
H 1.6020 -3.8680 -0.0529
C 0.0237 0.1082 -1.8623
C -2.1226 3.2142 -1.6614
C -1.5516 2.5981 0.3790
O 2.2101 -0.2974 -1.6184
H 2.3547 -2.0690 -2.6687
C 0.9065 -1.0930 1.5698
H 1.6220 -3.9912 1.7073
C 1.5983 1.6901 -0.4867
H -0.9323 0.5951 -1.8171
N -0.8099 3.1643 -1.6844
H 3.2595 -2.1216 -0.0518
C 1.1919 0.5757 -1.3274
H 3.7816 -3.0101 1.3917
O -3.4286 0.4432 1.6002
C -1.7180 2.1016 1.7739
C 2.9596 -2.4673 0.9348
H -0.3340 -1.7666 -3.0472
C 1.6715 -1.3070 -2.3405
H -2.4487 2.6923 2.3247
H -2.7509 3.5053 -2.4850
H 2.6411 1.6532 -0.1837
H -2.6307 -1.7893 0.6319
N 0.8916 2.6484 -0.0243
C -1.5992 -1.6106 0.8979
C -0.4476 2.7666 -0.4191
N -0.7122 -2.5926 0.6617
S 2.6101 -0.9894 1.9536
H -3.5902 2.7972 -0.1910
SMILES: O=C(Cc1[nH]cnc1/N=C\c1ccco1)c1cnc2c(n1)SCC2

46
C17H25ClN2O
H -3.6475 -0.1092 -1.3565
H 1.7237 -3.4332 -0.6483
H 0.4373 0.9325 -0.7318
H -1.8206 -2.3802 -1.1592
H 1.9211 -1.5899 0.7385
H -1.8760 -0.4590 -3.1657
C 0.8043 -2.8482 -0.5731
H 2.3217 1.1023 3.2877
H 1.6234 -0.8750 -0.8200
C -3.3134 1.1074 0.4010
C 3.4903 1.1592 0.3718
C 2.5698 1.6505 1.2721
C -2.8908 0.0177 -0.5785
H -3.5064 2.0338 -0.1489
H -2.8377 -0.9328 -0.0432
C -0.4445 0.5709 -0.1916
N 2.8431 1.0126 2.4321
C -1.5471 0.3346 -1.2359
N 3.8663 0.1458 2.3437
C -2.2279 1.3617 1.4408
H -2.0813 0.4752 2.0615
C -0.9207 1.7109 0.7462
H 0.8079 -2.4508 -2.6840
C 4.2736 0.2334 1.0830
H -0.8774 -1.3522 0.7138
O 0.1046 1.8992 2.9065
H 1.6990 3.5549 1.6685
C 1.1550 -1.4664 -0.0282
H -4.2475 0.8314 0.8920
H -1.0780 2.5927 0.1105
H 0.2561 -0.3932 1.6031
H -0.0078 -3.9232 -2.2158
C -1.1807 -0.6584 -2.3472
C -0.0225 -0.6854 0.5890
C 1.4674 2.6407 1.1191
H -2.5157 2.1673 2.1167
H -1.7690 -2.6449 -2.8722
C -1.2279 -2.1719 -2.0518
H -1.6742 1.2998 -1.7432
H -0.1900 -0.3990 -2.7322
H 5.0953 -0.3626 0.7273
C 0.1278 -2.8753 -1.9389
Cl 3.6054 1.5797 -1.2842
C 0.1784 2.0755 1.7072
H 1.3619 2.8884 0.0648
H 0.1713 -3.3671 0.1537
SMILES: O=C(Cc1[nH]ncc1Cl)[C@@H]1CCC[C@@H]2CCCCCC[C@@H]21

32
C11H9N9O3
C 2.1647 -2.5003 -0.9790
C 0.3243 -0.7599 -0.6271
C -1.0659 -0.3177 -0.9256
H 0.4625 -0.8955 0.4464
N -3.0202 0.7374 -0.9934
H -1.6499 -1.5400 -2.5414
O -4.3612 3.5215 1.8373
H 5.4912 -3.8396 -0.2254
H -0.5286 3.2180 -0.3564
O 1.1355 1.3620 1.6662
C 4.5140 -3.4261 -0.4269
N 0.9078 2.3883 0.7336
N -3.3727 3.7569 2.8316
N -2.3520 3.0951 2.5276
N -3.0331 -0.1482 -1.9520
C -1.4453 1.5466 0.8147
C 3.9310 -2.4667 0.3970
N 2.6914 -3.4076 -1.7987
C -0.3125 2.4433 0.3692
N -1.8580 -0.7782 -1.9162
H 1.0362 0.0347 -0.8764
H 4.4356 -2.0898 1.2766
C -1.8351 0.6619 -0.3325
C -3.8167 2.6811 0.9570
C -2.5563 2.3870 1.3583
H -1.0728 0.9279 1.6307
N 2.7321 -1.9821 0.1167
O 0.1224 -2.5944 -2.1669
H -4.4051 2.3672 0.1171
N 3.9007 -3.8791 -1.5161
C 0.7797 -2.0063 -1.3408
H 2.0567 1.5026 1.8949
SMILES: O=C(Cc1[nH]nnc1[C@@H](/C=N\O)c1conn1)c1nccnn1

31
C11H9Cl2F3N2O3S
H 2.4801 -3.1576 2.4137
H -3.4148 0.6458 -1.5717
O 2.3057 1.4324 -1.1448
C -2.1927 1.4422 0.0719
C -3.3916 1.4473 -0.8478
N 1.8110 0.5675 -2.1374
C 0.0838 0.5712 0.7419
C 1.2751 -1.3888 1.9404
C 1.6209 -0.6216 -1.6912
H -0.4009 -1.8680 -1.9579
S 2.6113 -2.4858 0.0763
F 1.0050 0.0784 3.7578
O -1.3029 -0.5150 -0.9081
Cl -1.2757 2.3787 -2.4179
H 2.4410 2.2421 -1.6429
F 1.0470 -2.0342 4.1798
H -2.2994 1.8465 1.0681
C 1.6957 -1.0842 -0.3035
C 0.6696 -1.1295 3.2766
C -2.3308 2.4671 -1.0313
H -4.3357 1.7810 -0.4477
C -1.1591 0.3754 -0.0991
O 0.2805 -2.4458 -2.3363
F -0.6740 -1.1521 3.2259
Cl -2.6623 4.1088 -0.5332
H 0.5933 1.4335 0.2981
H 1.2215 -1.1789 -3.5582
H -0.2203 0.8750 1.7422
N 1.3769 -1.6048 -2.6508
C 1.0149 -0.5964 0.7839
C 2.1272 -2.4301 1.7033
SMILES: O=C(Cc1c(C(F)(F)F)csc1/C(=N\O)NO)[C@@H]1CC1(Cl)Cl

34
C14H11ClFN5OS
C 2.9841 0.5405 -0.5333
F 1.6807 -1.9282 0.4881
H -0.1852 -1.4926 -0.5444
H -2.7753 0.1605 4.0173
N 4.4264 1.3644 -1.7818
N 3.1761 1.5586 -1.3682
C -2.7491 0.9795 -3.0412
O -0.8657 1.2203 -0.8902
C 1.6545 -0.6409 1.0936
H -0.5180 0.3611 5.0459
C -1.0903 -1.0402 -0.1398
H 0.9730 0.8514 -0.2008
S -4.0203 -1.1165 -3.5562
C -1.8816 -0.0216 3.4398
C 0.3832 -0.4851 1.8826
H -2.3332 1.9727 -3.0229
H 1.4901 -0.0355 3.6558
C -2.4007 -0.0426 -2.1211
H 4.8580 1.9813 -2.4432
C 4.1545 -0.2379 -0.4848
C 0.5036 -0.1358 3.2242
H -4.1463 1.0250 -4.7475
N 5.0589 0.3214 -1.2900
C -1.4155 0.1432 -1.0248
N -3.0039 -1.2113 -2.2814
H 2.5168 -0.6596 1.7611
C -3.6747 0.5073 -3.9288
H -1.8847 -1.7781 -0.2198
H 4.3637 -1.1469 0.0480
C -1.9912 -0.3749 2.1021
C -0.6209 0.0916 4.0050
Cl -3.5821 -0.4750 1.4171
C -0.8811 -0.6329 1.2940
N 1.7961 0.3769 0.1457
SMILES: O=C(Cc1c(Cl)cccc1[C@@H](F)Nc1cn[nH]n1)c1ccsn1